Bond lengths and angles of C=C[C@H](CC(=O)O)C[C@@H](C=C)CCl (calculated, gas phase, atoms numbered as in the SMILES, hydrogens last):

bond,length (Å)
C1=C2,1.332
C2-C3,1.501
C3-C4,1.528
C4-C5,1.505
C5=O6,1.202
C5-O7,1.349
C3-C8,1.530
C8-C9,1.532
C9-C10,1.503
C10=C11,1.332
C9-C12,1.518
C12-Cl13,1.793
C1-H14,1.081
C1-H15,1.082
C2-H16,1.088
C3-H17,1.091
C4-H18,1.093
C4-H19,1.090
O7-H20,0.966
C8-H21,1.095
C8-H22,1.092
C9-H23,1.098
C10-H24,1.085
C11-H25,1.080
C11-H26,1.081
C12-H27,1.085
C12-H28,1.086

angle,value (degrees)
C1-C2-C3,124.6
C2-C3-C4,110.2
C2-C3-C8,111.3
C4-C3-C8,109.5
C3-C4-C5,112.3
C4-C5-O6,125.6
C4-C5-O7,111.8
O6-C5-O7,122.5
C3-C8-C9,114.3
C8-C9-C10,109.9
C8-C9-C12,113.1
C10-C9-C12,114.6
C9-C10-C11,127.1
C9-C12-Cl13,113.4